Bond lengths and angles of CC(C)(C)c1cc(-c2ccccc2)[nH]n1, calculated (isolated molecules, atoms numbered as in the SMILES, hydrogens last):

bond: length (Å)
- C1-C2: 1.531
- C2-C3: 1.526
- C2-C4: 1.531
- C2-C5: 1.508
- C5:C6: 1.411
- C6:C7: 1.383
- C7-C8: 1.462
- C8:C9: 1.397
- C9:C10: 1.388
- C10:C11: 1.392
- C11:C12: 1.390
- C12:C13: 1.390
- C7:N14: 1.354
- N14:N15: 1.344
- N15:C5: 1.333
- C13:C8: 1.397

angle: value (degrees)
- C1-C2-C3: 109.5
- C1-C2-C4: 109.3
- C1-C2-C5: 109.2
- C3-C2-C4: 109.5
- C3-C2-C5: 110.2
- C4-C2-C5: 109.2
- C2-C5-C6: 129.1
- C2-C5-N15: 120.0
- C6-C5-N15: 110.8
- C5-C6-C7: 105.5
- C6-C7-C8: 131.8
- C6-C7-N14: 105.4
- C8-C7-N14: 122.8
- C7-C8-C9: 120.0